# Vibrations, computed (gas phase, harmonic)

## CC(=O)N[C@@H](N)C[P@@](C)c1ccncn1, C9H15N4OP

Harmonic vibrations (cm^-1): 28, 38, 58, 72, 72, 113, 126, 147, 169, 190, 205, 235, 264, 290, 339, 362, 370, 389, 432, 439, 520, 528, 586, 638, 679, 707, 724, 738, 752, 779, 816, 845, 904, 904, 912, 965, 982, 983, 1010, 1021, 1025, 1061, 1087, 1105, 1150, 1160, 1168, 1188, 1209, 1251, 1288, 1312, 1313, 1330, 1383, 1411, 1417, 1426, 1449, 1472, 1479, 1482, 1490, 1496, 1575, 1582, 1615, 1662, 1730, 3037, 3037, 3054, 3070, 3108, 3128, 3133, 3139, 3146, 3178, 3184, 3216, 3474, 3487, 3573
Zero-point energy: 643.6 kJ/mol
Entropy at 298.15 K (vibrations below 60 cm^-1 counted as 60): 539.8 J/(mol K)
Rotational constants (GHz): 0.772, 0.360, 0.272

## CC(=O)N[C@@H](N)C[P@](C)c1ccncn1, C9H15N4OP

Harmonic vibrations (cm^-1): 35, 41, 61, 66, 84, 119, 126, 147, 166, 192, 206, 242, 255, 319, 344, 361, 379, 394, 410, 480, 524, 581, 592, 638, 679, 690, 716, 728, 742, 778, 824, 847, 904, 908, 913, 944, 981, 986, 1010, 1016, 1021, 1061, 1079, 1104, 1139, 1169, 1187, 1189, 1210, 1256, 1300, 1306, 1315, 1330, 1376, 1410, 1417, 1425, 1440, 1473, 1480, 1481, 1489, 1496, 1576, 1586, 1615, 1665, 1728, 3036, 3050, 3054, 3065, 3115, 3127, 3133, 3137, 3148, 3178, 3185, 3217, 3471, 3488, 3572
Zero-point energy: 644.3 kJ/mol
Entropy at 298.15 K (vibrations below 60 cm^-1 counted as 60): 537.2 J/(mol K)
Rotational constants (GHz): 0.783, 0.371, 0.263

## O=C(/C=C\c1ccc([N+](=O)[O-])cc1)OCC(F)F, C11H9F2NO4

Harmonic vibrations (cm^-1): 15, 21, 37, 53, 54, 76, 87, 140, 170, 213, 245, 265, 290, 339, 368, 397, 418, 455, 476, 503, 527, 568, 617, 626, 653, 684, 719, 758, 775, 807, 836, 847, 870, 882, 916, 957, 986, 996, 1014, 1035, 1067, 1125, 1126, 1134, 1147, 1163, 1195, 1204, 1221, 1266, 1313, 1338, 1347, 1362, 1385, 1410, 1433, 1454, 1464, 1482, 1535, 1584, 1645, 1652, 1688, 1782, 3098, 3131, 3147, 3170, 3188, 3206, 3231, 3237, 3244
Zero-point energy: 507.6 kJ/mol
Entropy at 298.15 K (vibrations below 60 cm^-1 counted as 60): 546.9 J/(mol K)
Rotational constants (GHz): 0.923, 0.146, 0.135